Arch cut from copper, Cu24, computed

Root-mean-square spreads of the atoms along three axes (Å): as cut 5.6 × 2.8 × 0.8, relaxed 3.5 × 1.7 × 0.8

Energy released: 16.6 eV, error not measured

As cut (Å):
Cu (-7.20, -1.81, 1.82); Cu (-7.19, -1.81, 5.42); Cu (-7.16, 0.03, 0.01); Cu (-7.17, -0.03, 3.57); Cu (-7.18, 0.01, 7.20); Cu (-5.36, -0.02, -1.82); Cu (-5.39, 0.00, 1.79); Cu (-5.37, 0.02, 5.41); Cu (-3.59, -1.80, 5.38); Cu (-3.60, -0.00, 7.24); Cu (-1.79, -0.03, 5.37); Cu (0.01, -1.82, 5.40); Cu (-0.01, -0.00, 7.18); Cu (1.77, 0.00, 5.36); Cu (3.61, -1.79, 5.41); Cu (3.61, -0.01, 7.18); Cu (5.38, -0.01, -1.80); Cu (5.35, -0.01, 1.84); Cu (5.39, 0.00, 5.39); Cu (7.18, -1.79, 1.82); Cu (7.20, -1.77, 5.42); Cu (7.20, 0.03, 0.01); Cu (7.15, -0.04, 3.61); Cu (7.19, -0.01, 7.20)

Relaxed (Å):
Cu -3.99 -1.92 3.19
Cu -4.01 -1.58 5.57
Cu -4.74 0.04 2.10
Cu -5.79 -0.44 4.29
Cu -4.69 0.56 6.38
Cu -3.65 -1.64 0.75
Cu -2.29 -0.40 2.25
Cu -3.59 0.42 4.23
Cu -1.87 -1.59 4.41
Cu -2.29 0.07 6.26
Cu -1.23 0.79 4.12
Cu -0.00 -0.98 2.95
Cu 0.01 -0.64 5.65
Cu 1.22 0.80 4.10
Cu 1.88 -1.57 4.39
Cu 2.31 0.10 6.24
Cu 3.63 -1.61 0.72
Cu 2.28 -0.38 2.24
Cu 3.59 0.45 4.20
Cu 3.99 -1.89 3.16
Cu 4.03 -1.54 5.54
Cu 4.71 0.08 2.06
Cu 5.79 -0.39 4.25
Cu 4.70 0.61 6.34

---

Chain link cut from silicon, H106Si89, heated, 1.5 ps at each temperature

| temperature (K) | bonds left from before heating | pieces | outcome |
| --- | --- | --- | --- |
| 300 | 100% | 1 | holds its shape |
| 700 | 100% | 1 | holds its shape |
| 1100 | 100% | 1 | holds its shape |
| 1600 | 100% | 1 | holds its shape |
| 2200 | 100% | 1 | holds its shape |